Electron affinities of radicals (computed, gas phase, 298.15 K, from a machine-learned potential, ±0.02 eV)

radical                    anion                       electron affinity (eV)
[N-]=[N+]=N[CH]C(=O)NCC=O  [N-]=[N+]=N[CH-]C(=O)NCC=O  1.934
[N-]=[N+]=NCC(=O)[N]CC=O   [N-]=[N+]=NCC(=O)[N-]CC=O   3.525
[N-]=[N+]=NCC(=O)N[CH]C=O  [N-]=[N+]=NCC(=O)N[CH-]C=O  2.074